## Computed isomers (isolated molecules, 298.15 K)

### C10H8BrNO2 (±1 kJ/mol)

{"isomer": "O=C1NC(=O)[C@H](c2ccccc2)[C@H]1Br", "relative_enthalpy_kj_per_mol": 0}
{"isomer": "O=C1NC(=O)[C@H](c2ccccc2)[C@@H]1Br", "relative_enthalpy_kj_per_mol": 3}

### C10H16O4 (±3 kJ/mol)

{"isomer": "CC(C)(C)/C(O)=C/C(=O)CCC(=O)O", "relative_enthalpy_kj_per_mol": 0}
{"isomer": "C=CCC[C@H](C)OC(=O)CCC(=O)O", "relative_enthalpy_kj_per_mol": 33}
{"isomer": "CC(=O)OCC(=O)/C=C(\\O)C(C)(C)C", "relative_enthalpy_kj_per_mol": 46}
{"isomer": "C=CCC[C@H](C)OC(=O)CC(=O)OC", "relative_enthalpy_kj_per_mol": 91}

### C13H19N (±1 kJ/mol)

{"isomer": "CN(C)[C@H]1CC[C@@H](c2ccccc2)C1", "relative_enthalpy_kj_per_mol": 0}
{"isomer": "CN(C)[C@H]1CC[C@H](c2ccccc2)C1", "relative_enthalpy_kj_per_mol": 0}

### C15H19N3O5 (±4 kJ/mol)

{"isomer": "C=CNC(=O)[C@H]1COc2c(C(=O)OCOC(C)C)cnnc2C1", "relative_enthalpy_kj_per_mol": 0}
{"isomer": "COC(=O)O/N=C/[C@H]1CC[C@H]2O[C@H](C(=O)n3ccnc3)CC[C@H]12", "relative_enthalpy_kj_per_mol": 33}
{"isomer": "CCO[C@H](CCCc1ccccc1)[C@@H](Oc1conn1)[N+](=O)[O-]", "relative_enthalpy_kj_per_mol": 387}

### C7H5N7OS (±1.1 kJ/mol)

{"isomer": "CC(=O)c1ccnc(/N=N/c2nnns2)n1", "relative_enthalpy_kj_per_mol": 0}
{"isomer": "CC(=O)c1ccnc(/N=N\\c2nnns2)n1", "relative_enthalpy_kj_per_mol": 26}

### C16H25FN4O (±1.3 kJ/mol)

{"isomer": "O=C[C@H]1C[C@H]2CCCCC[C@@H]2CCN[C@@H]1Cn1nncc1F", "relative_enthalpy_kj_per_mol": 0}
{"isomer": "O=C[C@H]1C[C@@H]2CCCCC[C@H]2CCN[C@@H]1Cn1nncc1F", "relative_enthalpy_kj_per_mol": 1}
{"isomer": "O=C[C@H]1C[C@H]2CCCCC[C@H]2CCN[C@@H]1Cn1nncc1F", "relative_enthalpy_kj_per_mol": 5}
{"isomer": "O=C[C@H]1C[C@H]2CCCCC[C@@H]2CCN[C@H]1Cn1nncc1F", "relative_enthalpy_kj_per_mol": 20}

### C11H12F3N (±1 kJ/mol)

{"isomer": "C/N=C(/CC(F)(F)F)c1ccc(C)cc1", "relative_enthalpy_kj_per_mol": 0}
{"isomer": "C/N=C(\\CC(F)(F)F)c1ccc(C)cc1", "relative_enthalpy_kj_per_mol": 0}

### C14H13NO (±1.1 kJ/mol)

{"isomer": "c1ccc(O[C@H]2N[C@@H]2c2ccccc2)cc1", "relative_enthalpy_kj_per_mol": 0}
{"isomer": "c1ccc(O[C@H]2N[C@H]2c2ccccc2)cc1", "relative_enthalpy_kj_per_mol": 9}